**Calculated electron affinities of radicals (gas phase, 298.15 K, ±0.6 kcal/mol)**

| radical | anion | electron affinity (kcal/mol) |
| --- | --- | --- |
| [CH2]C(=O)CC=C(c1ccncc1)C1CC1 | [CH2-]C(=O)CC=C(c1ccncc1)C1CC1 | 53.2 |
| CC(=O)[CH]C=C(c1ccncc1)C1CC1 | CC(=O)[CH-]C=C(c1ccncc1)C1CC1 | 54.3 |
| CSc1ccc2c(c1)[N]C=C2Cc1ccccc1 | CSc1ccc2c(Cc3ccccc3)c[n-]c2c1 | 59.4 |